# Computed isomers of C17H21N3OS3 (isolated molecules, 298.15 K, ±1.4 kJ/mol)

isomer                                               enthalpy above the lowest of these (kJ/mol)
N#C[C@@]12CC[C@]1(Sc1ccccc1CN)C[C@@H](OC1(S)CNC1)S2  6
N#C[C@@]12CC[C@]1(Sc1ccccc1CN)C[C@H](OC1(S)CNC1)S2   0